# Tautomers (computed, isolated molecules, 298.15 K, ±4 kJ/mol)

tautomer A: tautomer B; ΔH (A to B) (kJ/mol); ΔG (A to B) (kJ/mol)
CSC(N=O)=c1cc(OC2CCNC2)c(=C(N)O)cc1[N+](=O)[O-]: CSC(=NO)c1cc(OC2CCNC2)c(C(N)=O)cc1[N+](=O)[O-]; -228; -229
CSC(N=O)c1cc(OC2CCNC2)c(C(=N)O)cc1[N+](=O)[O-]: CSC(=NO)c1cc(OC2CCNC2)c(C(N)=O)cc1[N+](=O)[O-]; -130; -130
CSC(N=O)c1cc(OC2CCNC2)c(C(N)=O)cc1[N+](=O)[O-]: CSC(=NO)c1cc(OC2CCNC2)c(C(N)=O)cc1[N+](=O)[O-]; -79; -77
CSC(N=O)=C1C=C(OC2CCNC2)C(C(=N)O)C=C1[N+](=O)[O-]: CSC(=NO)c1cc(OC2CCNC2)c(C(N)=O)cc1[N+](=O)[O-]; -248; -247
C=C(O)c1ccc(C(C)C(SC)=C(O)N=C(C)O)nn1: CSC(C(=O)NC(C)=O)C(C)c1ccc(C(C)=O)nn1; -130; -136
C=C(O)c1ccc(C(C)C(SC)C(=O)NC(C)=O)nn1: CSC(C(=O)NC(C)=O)C(C)c1ccc(C(C)=O)nn1; -39; -43
C=C(O)c1ccc(C(C)C(SC)=C(O)NC(C)=O)nn1: CSC(C(=O)NC(C)=O)C(C)c1ccc(C(C)=O)nn1; -85; -90
CSC(C(O)=NC(C)=O)C(C)c1ccc(C(C)=O)nn1: CSC(C(=O)NC(C)=O)C(C)c1ccc(C(C)=O)nn1; -38; -40
CSC(=C(O)c1ccccn1)c1ccns1: CSC(C(=O)c1ccccn1)c1ccns1; -20; -22
CSC(C(=O)c1ccccn1)=C1C=CNS1: CSC(C(=O)c1ccccn1)c1ccns1; -75; -75
CSC(F)(F)N=c1nc(N)c(Sc2nnon2)n[nH]1: CSC(F)(F)Nc1nnc(Sc2nnon2)c(N)n1; -26; -28
CSC(F)(F)Nc1nc(=N)c(Sc2nnon2)n[nH]1: CSC(F)(F)Nc1nnc(Sc2nnon2)c(N)n1; -30; -32
CSC(F)(F)N=c1[nH]nc(Sc2nnon2)c(=N)[nH]1: CSC(F)(F)Nc1nnc(Sc2nnon2)c(N)n1; -35; -37
CSC(F)(F)Nc1nnc(Sc2nnon2)c(=N)[nH]1: CSC(F)(F)Nc1nnc(Sc2nnon2)c(N)n1; -56; -59
C=C(O)NC(SC)Sc1nnco1: CSC(NC(C)=O)Sc1nnco1; -97; -102
CSC(N=C(C)O)Sc1nnco1: CSC(NC(C)=O)Sc1nnco1; -46; -52
CSC(Nc1nnn[nH]1)c1cccc([Si](C)(C)C)c1N(C)C: CSC(Nc1nn[nH]n1)c1cccc([Si](C)(C)C)c1N(C)C; -2; -3
CSC(N=c1[nH]nn[nH]1)c1cccc([Si](C)(C)C)c1N(C)C: CSC(Nc1nn[nH]n1)c1cccc([Si](C)(C)C)c1N(C)C; -41; -42
CSC(N=c1nn[nH][nH]1)c1cccc([Si](C)(C)C)c1N(C)C: CSC(Nc1nn[nH]n1)c1cccc([Si](C)(C)C)c1N(C)C; -113; -116